Relaxed molecules: calculated positions (Å); atoms in no particular order

C1: at (1.181, 1.647, -0.133)
H2: at (0.169, -2.744, 0.672)
P3: at (-2.058, -1.619, 0.634)
O4: at (2.354, 1.432, 0.020)
H5: at (-2.340, -0.954, -0.579)
H6: at (-2.397, -2.893, 0.132)
C7: at (0.085, 0.616, -0.177)
O8: at (0.685, 2.889, -0.306)
H9: at (1.634, -0.923, 0.110)
H10: at (1.439, 3.489, -0.277)
H11: at (-0.353, 0.664, -1.179)
C12: at (0.564, -0.765, 0.141)
C13: at (-0.257, -1.776, 0.441)
H14: at (-0.707, 0.940, 0.503)

Bonds of each atom but hydrogen, with their lengths:
C1: O4 1.202, C7 1.505, O8 1.349
P3: H5 1.412, H6 1.411, C13 1.818
O4: C1 1.202
C7: C1 1.505, H11 1.095, C12 1.496, H14 1.093
O8: C1 1.349, H10 0.964
C12: C7 1.496, H9 1.082, C13 1.336
C13: H2 1.083, P3 1.818, C12 1.336

Double bonds: C1=O4, C12=C13

SMILES: O=C(O)C/C=C\P

Atoms in the order of the SMILES: O4, C1, O8, C7, C12, C13, P3


C1: at (-0.770, -0.696, 1.387)
H2: at (4.652, -1.359, -3.653)
H3: at (-0.769, -1.544, 2.061)
C4: at (-2.786, 0.190, 2.506)
C5: at (-0.052, -0.804, 0.250)
C6: at (3.935, -2.887, -2.421)
H7: at (0.514, -1.718, 0.121)
H8: at (3.514, -2.435, -4.416)
C9: at (4.103, -3.690, -1.540)
H10: at (-0.757, 0.942, -0.827)
C11: at (-2.016, 2.817, 2.034)
C12: at (1.853, -0.904, -2.110)
H13: at (-4.520, 1.022, 3.461)
H14: at (2.448, -0.191, -3.990)
C15: at (3.722, -1.907, -3.483)
C16: at (0.803, 0.074, -1.911)
H17: at (-1.715, 3.841, 1.872)
C18: at (-0.026, 0.143, -0.846)
C19: at (-3.597, 1.225, 2.938)
C20: at (2.616, -0.927, -3.211)
H21: at (-0.272, 1.987, 1.123)
C22: at (-3.215, 2.547, 2.696)
C23: at (-4.045, 3.627, 3.142)
H24: at (-3.082, -0.833, 2.695)
C25: at (-1.215, 1.771, 1.603)
H26: at (4.259, -4.403, -0.767)
H27: at (0.686, 0.815, -2.692)
N28: at (-4.716, 4.500, 3.502)
C29: at (-1.594, 0.440, 1.816)
H30: at (2.039, -1.642, -1.339)

Bonds of each atom but hydrogen, with their lengths:
C1: H3 1.083, C5 1.349, C29 1.467
C4: C19 1.384, H24 1.082, C29 1.400
C5: C1 1.349, H7 1.083, C18 1.449
C6: C9 1.204, C15 1.461
C9: C6 1.204, H26 1.063
C11: H17 1.080, C22 1.396, C25 1.386
C12: C16 1.449, C20 1.340, H30 1.083
C15: H2 1.093, C6 1.461, H8 1.092, C20 1.503
C16: C12 1.449, C18 1.351, H27 1.083
C18: C5 1.449, H10 1.083, C16 1.351
C19: C4 1.384, H13 1.080, C22 1.397
C20: C12 1.340, H14 1.085, C15 1.503
C22: C11 1.396, C19 1.397, C23 1.433
C23: C22 1.433, N28 1.158
C25: C11 1.386, H21 1.080, C29 1.400
N28: C23 1.158
C29: C1 1.467, C4 1.400, C25 1.400

Double bonds: C1=C5, C12=C20, C16=C18
Triple bonds: C6#C9, C23#N28
Aromatic bonds: C4:C19, C4:C29, C11:C22, C11:C25, C19:C22, C25:C29

SMILES: C#CC/C=C/C=C\C=C/c1ccc(C#N)cc1

Atoms in the order of the SMILES: C9, C6, C15, C20, C12, C16, C18, C5, C1, C29, C25, C11, C22, C23, N28, C19, C4